Calculated positions (nm) and forces (kJ/mol/nm, ±9), a distorted molecule. Atoms in the order of the SMILES, hydrogens last

**C/C(Br)=C\CO**

Energy above the relaxed shape: 401.2 kJ/mol

| atom | x (nm) | y (nm) | z (nm) | Fx (kJ/mol/nm) | Fy (kJ/mol/nm) | Fz (kJ/mol/nm) |
| --- | --- | --- | --- | --- | --- | --- |
| C1 | -0.0942 | -0.0937 | -0.1181 | -8443 | -2838 | 2229 |
| C2 | -0.0652 | -0.0817 | 0.0202 | -3106 | -2883 | 151 |
| Br3 | -0.1778 | -0.1860 | 0.1279 | -1112 | -769 | 665 |
| C4 | 0.0200 | -0.0197 | 0.0880 | 5827 | 3682 | -7656 |
| C5 | 0.1349 | 0.0839 | 0.0352 | -7633 | -2773 | -6517 |
| O6 | 0.1220 | 0.2047 | 0.0759 | -3102 | 5877 | 3475 |
| H7 | -0.0342 | -0.0377 | -0.1586 | 5397 | 6157 | -4878 |
| H8 | -0.0797 | -0.1861 | -0.1602 | 189 | -2454 | -514 |
| H9 | -0.2162 | -0.0694 | -0.1394 | 3386 | -302 | 506 |
| H10 | 0.0228 | 0.0028 | 0.1761 | -409 | 930 | 9814 |
| H11 | 0.2220 | 0.0538 | 0.0467 | 7583 | -3103 | 2111 |
| H12 | 0.1386 | 0.0974 | -0.0795 | -648 | -1283 | 639 |
| H13 | 0.0244 | 0.2294 | 0.0751 | 2073 | -242 | -28 |

Bond to hydrogen, length, relaxed length, force on H away from its neighbour:
C1–H7 0.0915 0.1086 9464
C1–H8 0.1026 0.1090 2448
C1–H9 0.1262 0.1088 -3417
C4–H10 0.0910 0.1084 9722
C5–H11 0.0929 0.1089 8379
C5–H12 0.1156 0.1090 -805
O6–H13 0.1007 0.0959 -2069